**Bond strengths (computed, isolated molecules, 298.15 K, ±0.5 kcal/mol)**

**Sc1cccc(Cl)n1**

bond: radicals formed, bond dissociation enthalpy (kcal/mol)
C-S: [SH] (sulfanyl radical) + Clc1ccc[c]n1, 85.7
C-Cl: Sc1ccc[c]n1 + [Cl] (chlorine atom), 93.1
S-H: [S]c1cccc(Cl)n1 + [H] (hydrogen atom), 86.4
C-H: Sc1[c]ccc(Cl)n1 + [H] (hydrogen atom), 114.6
C-H: Sc1c[c]cc(Cl)n1 + [H] (hydrogen atom), 112.7
C-H: Sc1cc[c]c(Cl)n1 + [H] (hydrogen atom), 115.5

**Sc1cccc(S)n1**

C-S: [SH] (sulfanyl radical) + Sc1ccc[c]n1, 85.4
S-H: [S]c1cccc(S)n1 + [H] (hydrogen atom), 85.7
C-H: Sc1[c]ccc(S)n1 + [H] (hydrogen atom), 114.5
C-H: Sc1c[c]cc(S)n1 + [H] (hydrogen atom), 112.4

**C#Cc1ccc(C)cn1**

C-C: [C]#C + Cc1cc[c]nc1, 133.3
C-C: C#Cc1cc[c]cn1 + [CH3] (methyl radical), 104.5
C-H: [C]#Cc1ccc(C)cn1 + [H] (hydrogen atom), 131.9
C-H: C#Cc1[c]cc(C)cn1 + [H] (hydrogen atom), 113.6
C-H: C#Cc1c[c]c(C)cn1 + [H] (hydrogen atom), 112.0
C-H: C#Cc1ccc([CH2])cn1 + [H] (hydrogen atom), 88.8
C-H: C#Cc1ccc(C)[c]n1 + [H] (hydrogen atom), 106.8